**Proton affinities (calculated, isolated molecules, 298.15 K, ±3 kJ/mol)**

COC(=O)c1cccc(C(=O)NCS)c1:

{"ion_formed": "COC(=O)c1cccc(C(=[OH+])NCS)c1", "atom": "O", "proton_affinity_kj_per_mol": 888}
{"ion_formed": "COC(=[OH+])c1cccc(C(=O)NCS)c1", "atom": "O", "proton_affinity_kj_per_mol": 842}
{"ion_formed": "C[OH+]C(=O)c1cccc(C(=O)NCS)c1", "atom": "O", "proton_affinity_kj_per_mol": 748}

COC(=O)c1cccc(C(=O)NCSC)c1:

{"ion_formed": "COC(=O)c1cccc(C(=[OH+])NCSC)c1", "atom": "O", "proton_affinity_kj_per_mol": 899}
{"ion_formed": "COC(=O)c1cccc(C(=O)NC[SH+]C)c1", "atom": "S", "proton_affinity_kj_per_mol": 865}
{"ion_formed": "COC(=[OH+])c1cccc(C(=O)NCSC)c1", "atom": "O", "proton_affinity_kj_per_mol": 844}
{"ion_formed": "C[OH+]C(=O)c1cccc(C(=O)NCSC)c1", "atom": "O", "proton_affinity_kj_per_mol": 752}

COC(=O)c1cccc(C(=O)NC[N+](=O)[O-])c1:

{"ion_formed": "COC(=O)c1cccc(C(=[OH+])NC[N+](=O)[O-])c1", "atom": "O", "proton_affinity_kj_per_mol": 853}
{"ion_formed": "COC(=[OH+])c1cccc(C(=O)NC[N+](=O)[O-])c1", "atom": "O", "proton_affinity_kj_per_mol": 832}
{"ion_formed": "C[OH+]C(=O)c1cccc(C(=O)NC[N+](=O)[O-])c1", "atom": "O", "proton_affinity_kj_per_mol": 740}

COCNC(=O)c1cccc(-c2ccccc2)c1:

{"ion_formed": "COCNC(=[OH+])c1cccc(-c2ccccc2)c1", "atom": "O", "proton_affinity_kj_per_mol": 917}

COCNC(=O)c1cccc(Br)c1:

{"ion_formed": "COCNC(=[OH+])c1cccc(Br)c1", "atom": "O", "proton_affinity_kj_per_mol": 885}

COCNC(=O)c1cccc(C#N)c1:

{"ion_formed": "COCNC(=[OH+])c1cccc(C#N)c1", "atom": "O", "proton_affinity_kj_per_mol": 865}
{"ion_formed": "COCNC(=O)c1cccc(C#[NH+])c1", "atom": "N", "proton_affinity_kj_per_mol": 808}

COCNC(=O)c1cccc(C(=O)OC)c1:

{"ion_formed": "COCNC(=[OH+])c1cccc(C(=O)OC)c1", "atom": "O", "proton_affinity_kj_per_mol": 907}
{"ion_formed": "COCNC(=O)c1cccc(C(=[OH+])OC)c1", "atom": "O", "proton_affinity_kj_per_mol": 855}
{"ion_formed": "COCNC(=O)c1cccc(C(=O)[OH+]C)c1", "atom": "O", "proton_affinity_kj_per_mol": 748}

COCNC(=O)c1cccc(C(C)(C)C)c1:

{"ion_formed": "COCNC(=[OH+])c1cccc(C(C)(C)C)c1", "atom": "O", "proton_affinity_kj_per_mol": 909}

COCNC(=O)c1cccc(C(F)(F)F)c1:

{"ion_formed": "COCNC(=[OH+])c1cccc(C(F)(F)F)c1", "atom": "O", "proton_affinity_kj_per_mol": 893}

COCNC(=O)c1cccc(C)c1:

{"ion_formed": "COCNC(=[OH+])c1cccc(C)c1", "atom": "O", "proton_affinity_kj_per_mol": 920}

COCNC(=O)c1cccc(C2CC2)c1:

{"ion_formed": "COCNC(=[OH+])c1cccc(C2CC2)c1", "atom": "O", "proton_affinity_kj_per_mol": 922}

COCNC(=O)c1cccc(C=O)c1:

{"ion_formed": "COCNC(=[OH+])c1cccc(C=O)c1", "atom": "O", "proton_affinity_kj_per_mol": 883}
{"ion_formed": "COCNC(=O)c1cccc(C=[OH+])c1", "atom": "O", "proton_affinity_kj_per_mol": 827}